# Reaction enthalpies from bond strengths, computed (gas phase, 298.15 K, bond dissociation enthalpies in kJ/mol, ±2 kJ/mol)

COc1cnc(N)cn1 + hydrogen bromide (Br) -> bromomethane (CBr) + Nc1cnc(O)cn1; broken C-O in COc1cnc(N)cn1 265.8, Br-H in hydrogen bromide (Br) 364.7; formed C-Br in bromomethane (CBr) 293.5, O-H in Nc1cnc(O)cn1 362.8; ΔH 630.5 - 656.3 = -25.8 kJ/mol

COc1cnc(O)cn1 + chloromethane (CCl) -> COc1cnc(OC)cn1 + hydrogen chloride (Cl); broken O-H in COc1cnc(O)cn1 374.4, C-Cl in chloromethane (CCl) 349.7; formed O-C in COc1cnc(OC)cn1 277.0, H-Cl in hydrogen chloride (Cl) 431.1; ΔH 724.1 - 708.1 = 16.0 kJ/mol

CSc1cnc(F)cn1 + hydrogen ([H][H]) -> methanethiol (CS) + Fc1cnccn1; broken S-C in CSc1cnc(F)cn1 356.8, H-H in hydrogen ([H][H]) 435.4; formed S-H in methanethiol (CS) 360.3, C-H in Fc1cnccn1 459.2; ΔH 792.2 - 819.5 = -27.3 kJ/mol